Isomers (computed, gas phase, 298.15 K)

**C11H20O3S (±0.03 eV)**

| isomer | ΔH relative to the lowest isomer listed (eV) |
| --- | --- |
| COC(=O)C[C@H](C)[C@@H]1CC[C@H](O)CSC1 | 0.000 |
| CC(C)(C)[C@H]1CCC(=O)[C@H](S(C)(=O)=O)C1 | 0.071 |
| CC(C)(C)[C@H]1C[C@@H](S(C)(=O)=O)CCC1=O | 0.082 |
| CS(=O)(=O)[C@H]1CCC[C@H]2OCC[C@@H]2CC1 | 0.697 |

**C15H13N3 (±0.012 eV)**

| isomer | ΔH relative to the lowest isomer listed (eV) |
| --- | --- |
| C/N=C(\Cc1ccncc1)c1ccc(C#N)cc1 | 0.000 |
| C/N=C(/Cc1ccncc1)c1ccc(C#N)cc1 | 0.031 |

**C6H8F3NO (±0.02 eV)**

| isomer | ΔH relative to the lowest isomer listed (eV) |
| --- | --- |
| CC(=O)CCC(=N)C(F)(F)F | 0.000 |
| C=C(C)CC(=N)OC(F)(F)F | 0.301 |
| N=C(CC1CC1)OC(F)(F)F | 0.686 |
| C=C(/C=C/CN)OC(F)(F)F | 0.903 |
| C=C(N)CO/C=C/C(F)(F)F | 1.026 |
| CC#CC[C@H](N)OC(F)(F)F | 1.056 |
| C#CCC[C@H](N)OC(F)(F)F | 1.189 |
| CN(C)C(=C=O)CC(F)(F)F | 1.227 |
| CC#C[C@H](N)COC(F)(F)F | 1.416 |
| C#CC[C@H](N)COC(F)(F)F | 1.464 |
| C=C(C)C/C(=N\O)C(F)(F)F | 1.846 |
| CN(C)C#CCOC(F)(F)F | 2.163 |

**C19H28S (±0.013 eV)**

| isomer | ΔH relative to the lowest isomer listed (eV) |
| --- | --- |
| CC(C)c1ccc([C@H](C)[C@]23CCCC[C@H]2SCC3)cc1 | 0.000 |
| CC(C)c1ccc([C@H](C)[C@@]23CCCC[C@@H]2SCC3)cc1 | 0.023 |
| CC(C)c1ccc([C@H](C)[C@]23CCCC[C@@H]2SCC3)cc1 | 0.296 |
| CC(C)c1ccc([C@H](C)[C@@]23CCCC[C@H]2SCC3)cc1 | 0.307 |

**C17H20ClN3O2 (±0.014 eV)**

| isomer | ΔH relative to the lowest isomer listed (eV) |
| --- | --- |
| CC(=O)[C@]1(C(C)C)Cc2nn[nH]c2[C@@H]1COc1cccc(Cl)c1 | 0.000 |
| CC(=O)[C@]1(C(C)C)Cc2nn[nH]c2[C@H]1COc1cccc(Cl)c1 | 0.070 |

**C10H13NO4 (±0.03 eV)**

| isomer | ΔH relative to the lowest isomer listed (eV) |
| --- | --- |
| C[C@H](CC(N)=O)OC(=O)Cc1ccco1 | 0.000 |
| CO[C@](O)(Cc1ccncc1)OC(C)=O | 0.178 |
| COC(=O)[C@H](O)[C@@H](O)Cc1ccncc1 | 0.384 |
| O=C(O)[C@H](NCCO)Oc1ccccc1 | 0.616 |
| CO/C(Cc1ccco1)=N/CCC(=O)O | 0.979 |
| COC(Cc1ccc([N+](=O)[O-])cc1)OC | 3.751 |